# Conformers (computed, gas phase, atoms numbered as in the SMILES, hydrogens last, from a machine-learned potential, ±0.1 kcal/mol)

## CN(C)[C@H]1C=C[C@@H](c2ccncc2)C=C1

conformer	shape	energy above the lowest (kcal/mol)
1	C1-N2-C4-C5 69°; C6-C7-C8-C9 61°	0.00
2	C1-N2-C4-C5 179°; C6-C7-C8-C9 62°	1.69

## CN(C)[C@H]1C=C[C@H](c2ccncc2)C=C1

conformer	shape	energy above the lowest (kcal/mol)
1	C1-N2-C4-C5 -56°; C6-C7-C8-C9 117°	0.00
2	C1-N2-C4-C5 57°; C6-C7-C8-C9 118°	3.16

## COCNC(=S)N[Si](C)(C)C

conformer	shape	energy above the lowest (kcal/mol)
1	C1-O2-C3-N4 64°; O2-C3-N4-C5 71°; C3-N4-C5-S6 164°; N4-C5-N7-Si8 178°; C5-N7-Si8-C9 64°; hydrogen bond N7-H···O2 2.14 Å	0.00
2	C1-O2-C3-N4 72°; O2-C3-N4-C5 -105°; C3-N4-C5-S6 -7°; N4-C5-N7-Si8 180°; C5-N7-Si8-C9 179°	1.54
3	C1-O2-C3-N4 -179°; O2-C3-N4-C5 74°; C3-N4-C5-S6 164°; N4-C5-N7-Si8 178°; C5-N7-Si8-C9 64°; hydrogen bond N7-H···O2 2.16 Å	2.09
4	C1-O2-C3-N4 72°; O2-C3-N4-C5 -105°; C3-N4-C5-S6 -9°; N4-C5-N7-Si8 -23°; C5-N7-Si8-C9 69°	3.05
5	C1-O2-C3-N4 -179°; O2-C3-N4-C5 -179°; C3-N4-C5-S6 1°; N4-C5-N7-Si8 180°; C5-N7-Si8-C9 64°	4.15

## O=C(Nc1cocn1)c1ccc2nnncc2c1

conformer	shape	energy above the lowest (kcal/mol)
1	O1-C2-N3-C4 1°; C2-N3-C4-C5 -3°; O1-C2-C9-C10 -24°	0.00
2	O1-C2-N3-C4 2°; C2-N3-C4-C5 -4°; O1-C2-C9-C10 160°	0.05
3	O1-C2-N3-C4 157°; C2-N3-C4-C5 -16°; O1-C2-C9-C10 134°	6.13
4	O1-C2-N3-C4 156°; C2-N3-C4-C5 -10°; O1-C2-C9-C10 135°	6.16
5	O1-C2-N3-C4 -154°; C2-N3-C4-C5 0°; O1-C2-C9-C10 42°	6.23

## C[C@@H](CC#N)OS(C)(=O)=O

conformer	shape	energy above the lowest (kcal/mol)
1	C1-C2-C3-C4 -178°; C1-C2-O6-S7 97°; C2-O6-S7-C8 91°	0.00
2	C1-C2-C3-C4 57°; C1-C2-O6-S7 143°; C2-O6-S7-C8 174°	0.41
3	C1-C2-C3-C4 -63°; C1-C2-O6-S7 142°; C2-O6-S7-C8 179°	0.84

## COCCOCOCCN

conformer	shape	energy above the lowest (kcal/mol)
1	C1-O2-C3-C4 180°; O2-C3-C4-O5 178°; C3-C4-O5-C6 173°; C4-O5-C6-O7 64°; O5-C6-O7-C8 67°	0.00
2	C1-O2-C3-C4 101°; O2-C3-C4-O5 -69°; C3-C4-O5-C6 155°; C4-O5-C6-O7 -72°; O5-C6-O7-C8 -79°	0.56
3	C1-O2-C3-C4 -177°; O2-C3-C4-O5 69°; C3-C4-O5-C6 -96°; C4-O5-C6-O7 -70°; O5-C6-O7-C8 -69°	0.94
4	C1-O2-C3-C4 -83°; O2-C3-C4-O5 -179°; C3-C4-O5-C6 179°; C4-O5-C6-O7 66°; O5-C6-O7-C8 66°	0.96
5	C1-O2-C3-C4 -86°; O2-C3-C4-O5 170°; C3-C4-O5-C6 92°; C4-O5-C6-O7 -69°; O5-C6-O7-C8 -69°	1.88